Effects of one substituent (computed, isolated molecules, 298.15 K, machine-learned potential, ±0.02 eV):

Bond dissociation enthalpy

{"substituent": "amino", "molecule": "NCOC(=O)CP(=O)(O)O", "product": "NCO[C]=O + [CH2]P(=O)(O)O", "bond_dissociation_enthalpy_ev": 4.058}
{"substituent": "acetoxy", "molecule": "CC(=O)OCOC(=O)CP(=O)(O)O", "product": "CC(=O)OCO[C]=O + [CH2]P(=O)(O)O", "bond_dissociation_enthalpy_ev": 4.246}
{"substituent": "vinyl", "molecule": "C=CCOC(=O)CP(=O)(O)O", "product": "C=CCO[C]=O + [CH2]P(=O)(O)O", "bond_dissociation_enthalpy_ev": 4.117}
{"substituent": "cyclopropyl", "molecule": "O=C(CP(=O)(O)O)OCC1CC1", "product": "O=[C]OCC1CC1 + [CH2]P(=O)(O)O", "bond_dissociation_enthalpy_ev": 4.107}
{"substituent": "chloro", "molecule": "O=C(CP(=O)(O)O)OCCl", "product": "O=[C]OCCl + [CH2]P(=O)(O)O", "bond_dissociation_enthalpy_ev": 4.094}
{"substituent": "H", "molecule": "COC(=O)CP(=O)(O)O", "product": "CO[C]=O + [CH2]P(=O)(O)O", "bond_dissociation_enthalpy_ev": 4.122}
{"substituent": "tert-butyl", "molecule": "CC(C)(C)COC(=O)CP(=O)(O)O", "product": "CC(C)(C)CO[C]=O + [CH2]P(=O)(O)O", "bond_dissociation_enthalpy_ev": 4.117}
{"substituent": "mercapto", "molecule": "O=C(CP(=O)(O)O)OCS", "product": "O=[C]OCS + [CH2]P(=O)(O)O", "bond_dissociation_enthalpy_ev": 4.114}

{"substituent": "methylsulfonyl", "molecule": "CS(=O)(=O)C(CC#N)C(=O)O", "product": "CS(=O)(=O)[CH]C(=O)O + [CH2]C#N", "bond_dissociation_enthalpy_ev": 3.450}
{"substituent": "ethynyl", "molecule": "C#CC(CC#N)C(=O)O", "product": "C#C[CH]C(=O)O + [CH2]C#N", "bond_dissociation_enthalpy_ev": 2.857}
{"substituent": "H", "molecule": "N#CCCC(=O)O", "product": "[CH2]C#N + [CH2]C(=O)O", "bond_dissociation_enthalpy_ev": 3.428}
{"substituent": "amino", "molecule": "N#CCC(N)C(=O)O", "product": "[CH2]C#N + N[CH]C(=O)O", "bond_dissociation_enthalpy_ev": 2.727}
{"substituent": "carboxy", "molecule": "N#CCC(C(=O)O)C(=O)O", "product": "[CH2]C#N + O=C(O)[CH]C(=O)O", "bond_dissociation_enthalpy_ev": 3.177}
{"substituent": "acetyl", "molecule": "CC(=O)C(CC#N)C(=O)O", "product": "CC(=O)[CH]C(=O)O + [CH2]C#N", "bond_dissociation_enthalpy_ev": 3.140}
{"substituent": "aminomethyl", "molecule": "N#CCC(CN)C(=O)O", "product": "[CH2]C#N + NC[CH]C(=O)O", "bond_dissociation_enthalpy_ev": 3.339}

Hydrolysis of the C(=O)-N bond with O

{"substituent": "methoxy", "molecule": "C#CCNC(=O)C(N)OC", "product": "C#CCN + COC(N)C(=O)O", "reaction_enthalpy_ev": 0.351}
{"substituent": "vinyl", "molecule": "C#CCNC(=O)C(N)C=C", "product": "C#CCN + C=CC(N)C(=O)O", "reaction_enthalpy_ev": 0.304}
{"substituent": "mercapto", "molecule": "C#CCNC(=O)C(N)S", "product": "C#CCN + NC(S)C(=O)O", "reaction_enthalpy_ev": 0.302}
{"substituent": "formyl", "molecule": "C#CCNC(=O)C(N)C=O", "product": "C#CCN + NC(C=O)C(=O)O", "reaction_enthalpy_ev": 0.323}
{"substituent": "nitro", "molecule": "C#CCNC(=O)C(N)[N+](=O)[O-]", "product": "C#CCN + NC(C(=O)O)[N+](=O)[O-]", "reaction_enthalpy_ev": 0.378}
{"substituent": "H", "molecule": "C#CCNC(=O)CN", "product": "C#CCN + NCC(=O)O", "reaction_enthalpy_ev": 0.255}
{"substituent": "cyano", "molecule": "C#CCNC(=O)C(N)C#N", "product": "C#CCN + N#CC(N)C(=O)O", "reaction_enthalpy_ev": 0.340}
{"substituent": "phenyl", "molecule": "C#CCNC(=O)C(N)c1ccccc1", "product": "C#CCN + NC(C(=O)O)c1ccccc1", "reaction_enthalpy_ev": 0.316}
{"substituent": "ethyl", "molecule": "C#CCNC(=O)C(N)CC", "product": "C#CCN + CCC(N)C(=O)O", "reaction_enthalpy_ev": 0.282}
{"substituent": "methyl", "molecule": "C#CCNC(=O)C(C)N", "product": "C#CCN + CC(N)C(=O)O", "reaction_enthalpy_ev": 0.293}
{"substituent": "methylsulfonyl", "molecule": "C#CCNC(=O)C(N)S(C)(=O)=O", "product": "C#CCN + CS(=O)(=O)C(N)C(=O)O", "reaction_enthalpy_ev": 0.425}
{"substituent": "trifluoromethyl", "molecule": "C#CCNC(=O)C(N)C(F)(F)F", "product": "C#CCN + NC(C(=O)O)C(F)(F)F", "reaction_enthalpy_ev": 0.304}